**Computed enthalpies of isomers (isolated molecules, 298.15 K)**

C10H22NOP (±1 kJ/mol)

isomer	enthalpy above the lowest of these (kJ/mol)
CCO[C@H]1CCC[C@H]1NCP(C)C	0.0
CCO[C@H]1CCC[C@@H]1NCP(C)C	0.8

C9H15F2OP (±1 kJ/mol)

isomer	enthalpy above the lowest of these (kJ/mol)
C=C[C@H](OC/C=C/P(C)C)C(F)F	0.0
C=C[C@H](OC/C=C\P(C)C)C(F)F	3.0

C2H4N2O2 (±0.7 kJ/mol)

isomer	enthalpy above the lowest of these (kJ/mol)
C/N=C/[N+](=O)[O-]	0.0
C/N=C\[N+](=O)[O-]	5.2

C9H14O3 (±2 kJ/mol)

isomer	enthalpy above the lowest of these (kJ/mol)
CC(=O)[C@H]1C(=O)OC[C@@H]1C(C)C	0.0
CC(C)[C@H]1C(=O)OC[C@@H]1[C@@H]1CO1	125.3

C12H10F4O2 (±1.2 kJ/mol)

isomer	enthalpy above the lowest of these (kJ/mol)
C=C[C@H](O/C=C\c1ccc(F)cc1)OC(F)(F)F	0.0
C=C[C@H](O/C=C/c1ccc(F)cc1)OC(F)(F)F	2.8

C6H10OS (±0.8 kJ/mol)

isomer	enthalpy above the lowest of these (kJ/mol)
C=C/C=C(\O)CSC	0.0
C=C/C=C(/O)CSC	6.2